## Reaction enthalpies from bond strengths, calculated (gas phase, 298.15 K, bond dissociation enthalpies in kcal/mol, ±0.5 kcal/mol)

O=C(O)C1C=CCCC1 + CCl (chloromethane) → C (methane) + O=C(O)C1C=CCCC1Cl: ΔH -6.8 kcal/mol
  broken: H-C in O=C(O)C1C=CCCC1 100.2, C-Cl in CCl (chloromethane) 83.6
  formed: H-C in C (methane) 104.7, C-Cl in O=C(O)C1C=CCCC1Cl 85.9

O=[N+]([O-])C1OCCCS1 + N (ammonia) → NC1OCCCS1 + O=[NH+][O-]: ΔH 4.1 kcal/mol
  broken: C-N in O=[N+]([O-])C1OCCCS1 52.4, N-H in N (ammonia) 107.2
  formed: C-N in NC1OCCCS1 85.1, N-H in O=[NH+][O-] 70.4